**Reaction thermochemistry (computed, gas phase, 298.15 K, ±0.7 kcal/mol)**

| reaction | type | reaction enthalpy (kcal/mol) |
| --- | --- | --- |
| O=C1CCCCC1[N+](=O)[O-] + CO -> COC1(O)CCCCC1[N+](=O)[O-] | addition of methanol to the carbonyl group | -15.1 |
| O=C1CCCCC1[N+](=O)[O-] + NO -> O=[N+]([O-])C1CCCCC1=NO + O | oxime formation | -13.2 |
| O=C1CCCCC1[N+](=O)[O-] + ClCl -> O=C1C(Cl)CCCC1[N+](=O)[O-] + Cl | chlorination of a saturated carbon | -27.7 |
| O=C1CCCCC1[N+](=O)[O-] + 3 [H][H] -> NC1CCCCC1=O + 2 O | reduction of the nitro group with hydrogen | -107.7 |